Conformers, computed (gas phase, atoms numbered as in the SMILES, hydrogens last, from a machine-learned potential, ±0.4 kJ/mol)

CN1C[C@@H](CN)[C@@H]2O[C@H](Oc3nc[nH]c3N(C(N)=O)C(N)=O)C[C@H]21

conformer: shape | relative energy (kJ/mol)
1: C3-C4-C5-N6 -179°; C4-C5-N6-H33 -66°; O8-C9-O10-C11 70°; C9-O10-C11-N12 57°; N14-C15-N16-C17 77°; hydrogen bond N18-H···O22 1.82 Å; hydrogen bond N21-H···O8 2.16 Å; hydrogen bond N21-H···N6 2.29 Å | 0.00
2: C3-C4-C5-N6 -63°; C4-C5-N6-H33 -70°; O8-C9-O10-C11 68°; C9-O10-C11-N12 40°; N14-C15-N16-C17 -115°; hydrogen bond N18-H···O8 2.16 Å; hydrogen bond N21-H···O19 1.82 Å | 15.73
3: C3-C4-C5-N6 61°; C4-C5-N6-H33 64°; O8-C9-O10-C11 71°; C9-O10-C11-N12 44°; N14-C15-N16-C17 65°; hydrogen bond N18-H···O22 1.82 Å; hydrogen bond N21-H···O8 2.15 Å | 19.14
4: C3-C4-C5-N6 169°; C4-C5-N6-H33 176°; O8-C9-O10-C11 66°; C9-O10-C11-N12 102°; N14-C15-N16-C17 126°; hydrogen bond N21-H···O19 1.80 Å | 22.27
5: C3-C4-C5-N6 -176°; C4-C5-N6-H33 -53°; O8-C9-O10-C11 66°; C9-O10-C11-N12 42°; N14-C15-N16-C17 120°; hydrogen bond N21-H···O19 1.82 Å | 26.84

CN1C[C@@H](CN)[C@H]2O[C@@H](Oc3nc[nH]c3N(C(N)=O)C(N)=O)C[C@H]21

1: C3-C4-C5-N6 -61°; C4-C5-N6-H33 -67°; O8-C9-O10-C11 -177°; C9-O10-C11-N12 66°; N14-C15-N16-C17 115°; hydrogen bond N21-H···O19 1.82 Å | 0.00
2: C3-C4-C5-N6 49°; C4-C5-N6-H33 50°; O8-C9-O10-C11 175°; C9-O10-C11-N12 48°; N14-C15-N16-C17 115°; hydrogen bond N6-H···O8 2.26 Å; hydrogen bond N21-H···O19 1.82 Å | 3.08
3: C3-C4-C5-N6 -61°; C4-C5-N6-H33 75°; O8-C9-O10-C11 -148°; C9-O10-C11-N12 -24°; N14-C15-N16-C17 60°; hydrogen bond N18-H···O22 1.84 Å | 6.89
4: C3-C4-C5-N6 -61°; C4-C5-N6-H33 176°; O8-C9-O10-C11 -162°; C9-O10-C11-N12 -15°; N14-C15-N16-C17 -120°; hydrogen bond N21-H···O19 1.82 Å | 17.42
5: C3-C4-C5-N6 49°; C4-C5-N6-H33 76°; O8-C9-O10-C11 -170°; C9-O10-C11-N12 -97°; N14-C15-N16-C17 55°; hydrogen bond N18-H···O22 1.82 Å | 21.46

CC(C)[C@@H]1C[C@@H](C=O)CO1

1: C1-C2-C4-C5 177°; C5-C6-C7-O8 -8° | 0.00
2: C1-C2-C4-C5 63°; C5-C6-C7-O8 -9° | 2.13
3: C1-C2-C4-C5 -179°; C5-C6-C7-O8 -126° | 3.27
4: C1-C2-C4-C5 176°; C5-C6-C7-O8 -117° | 4.52
5: C1-C2-C4-C5 55°; C5-C6-C7-O8 114° | 6.31

O=CCSSCc1ccc(F)cc1

1: O1-C2-C3-S4 -127°; C2-C3-S4-S5 52°; C3-S4-S5-C6 87°; S4-S5-C6-C7 -57°; S5-C6-C7-C8 107° | 0.00
2: O1-C2-C3-S4 108°; C2-C3-S4-S5 -81°; C3-S4-S5-C6 83°; S4-S5-C6-C7 44°; S5-C6-C7-C8 61° | 4.81
3: O1-C2-C3-S4 108°; C2-C3-S4-S5 -69°; C3-S4-S5-C6 93°; S4-S5-C6-C7 -165°; S5-C6-C7-C8 84° | 5.02
4: O1-C2-C3-S4 -130°; C2-C3-S4-S5 64°; C3-S4-S5-C6 -109°; S4-S5-C6-C7 60°; S5-C6-C7-C8 -106° | 5.46
5: O1-C2-C3-S4 4°; C2-C3-S4-S5 -79°; C3-S4-S5-C6 94°; S4-S5-C6-C7 59°; S5-C6-C7-C8 -100° | 6.91

C=C(/C=C/[S@@](C)=O)c1ccccc1

1: C1-C2-C3-C4 -170°; C3-C4-S5-C6 -118°; C1-C2-C8-C9 53° | 0.00
2: C1-C2-C3-C4 -180°; C3-C4-S5-C6 -118°; C1-C2-C8-C9 -93° | 2.63
3: C1-C2-C3-C4 170°; C3-C4-S5-C6 123°; C1-C2-C8-C9 128° | 6.36
4: C1-C2-C3-C4 35°; C3-C4-S5-C6 -117°; C1-C2-C8-C9 -41° | 11.59

C=C[C@@H]1C[C@H](Br)CO1

1: C1-C2-C3-C4 -118° | 0.00
2: C1-C2-C3-C4 118° | 0.46
3: C1-C2-C3-C4 -121° | 0.87
4: C1-C2-C3-C4 113° | 3.13
5: C1-C2-C3-C4 -30° | 7.53